**Deprotonation enthalpies of CC=NCNC(C)=O (computed, gas phase, 298.15 K, machine-learned potential, ±0.5 kcal/mol)**

ion formed,atom,deprotonation enthalpy (kcal/mol)
CC=NC[N-]C(C)=O,N,358.8
[CH2-]C(=O)NCN=CC,C,373.1